Geometry, computed (gas phase, Å, at the energy minimum)

N#C/N=C\C=C/S, C4H4N2S:

11
C4H4N2S
C -0.193 -0.031 0.342
C -1.985 1.324 -1.291
S 2.277 -1.219 0.526
H 0.987 0.094 -1.487
C 0.710 -0.698 1.086
H 2.663 -1.749 1.689
H 0.474 -0.948 2.110
C 0.035 0.349 -1.030
N -3.039 1.659 -0.936
H -1.140 0.238 0.790
N -0.788 0.981 -1.799

Rotational constants (GHz): 9.271, 0.900, 0.820

N#C/N=C\C=C\S, C4H4N2S:

11
C4H4N2S
N -1.082 -0.473 -1.865
H 0.671 0.266 2.817
C 0.179 0.078 0.154
N -2.974 -1.392 -0.504
H -0.592 -0.300 0.813
H 0.741 0.384 -1.918
S 1.780 0.799 2.288
C -0.041 0.004 -1.267
C -2.074 -0.955 -1.097
C 1.320 0.610 0.632
H 2.073 0.980 -0.054

Rotational constants (GHz): 6.335, 0.881, 0.773

N#C/N=C/C=C\c1ccco1, C8H6N2O:

17
C8H6N2O
H 1.860 1.911 -2.038
C -2.545 -1.504 2.828
H 2.770 -0.469 -3.047
N -2.216 -0.255 2.456
C 1.578 0.918 -1.738
O 0.570 -0.747 -0.645
C -0.974 1.186 1.069
C 0.678 0.609 -0.756
H -1.451 1.998 1.599
H 1.433 -2.362 -1.600
H 0.098 2.526 -0.112
C 2.052 -0.319 -2.262
C -1.358 -0.136 1.496
H -0.925 -1.004 1.008
C -0.088 1.479 0.090
N -2.889 -2.543 3.217
C 1.409 -1.289 -1.565

Rotational constants (GHz): 2.827, 0.528, 0.445